Reaction energies (calculated, isolated molecules, 298.15 K, machine-learned potential, ±3 kJ/mol)

reaction: type, reaction enthalpy (kJ/mol)
- CS(=O)(=O)CC=CC(=O)CCl + O (water) → CS(=O)(=O)CC=CC(=O)CO + Cl (hydrogen chloride): exchange of chlorine for hydroxyl, 4.8
- CS(=O)(=O)CC=CC(=O)CCl + O (water) → CS(=O)(=O)CC(O)CC(=O)CCl: addition of water to the C=C bond, -52.9
- CS(=O)(=O)CC=CC(=O)CCl + CO (methanol) → COC(O)(C=CCS(C)(=O)=O)CCl: addition of methanol to the carbonyl group, -45.9
- CS(=O)(=O)CC=CC(=O)CCl + C (methane) → CC=CCS(C)(=O)=O + O=CCCl: exchange of groups with methane, 35.7
- CS(=O)(=O)CC=CC(=O)CF + ClCl (chlorine) → CS(=O)(=O)CC=CC(=O)C(F)Cl + Cl (hydrogen chloride): chlorination of a saturated carbon, -117.8
- CS(=O)(=O)CC=CC(=O)CF + NO (hydroxylamine) → CS(=O)(=O)CC=CC(CF)=NO + O (water): oxime formation, -50.2
- CS(=O)(=O)CC=CC(=O)CF + Br (hydrogen bromide) → CS(=O)(=O)CC(Br)CC(=O)CF: addition of hydrogen bromide to the C=C bond, -70.0
- CS(=O)(=O)CC=CC(=O)CF + [H][H] (hydrogen) → CS(=O)(=O)CC=CC(O)CF: hydrogenation of the C=O bond, -70.1